**Computed effects of one substituent (isolated molecules, 298.15 K, ±0.4 kcal/mol)**

Bond dissociation enthalpy:

substituent: molecule; product; bond dissociation enthalpy (kcal/mol)
hydroxymethyl: O=C(CO)CO; O=C([CH]O)CO + [H]; 80.8
chloro: O=C(Cl)CO; O=C(Cl)[CH]O + [H]; 82.3
methylsulfinyl: CS(=O)C(=O)CO; CS(=O)C(=O)[CH]O + [H]; 77.3
ethyl: CCC(=O)CO; CCC(=O)[CH]O + [H]; 81.3
formyl: O=CC(=O)CO; O=CC(=O)[CH]O + [H]; 77.5
dimethylamino: CN(C)C(=O)CO; CN(C)C(=O)[CH]O + [H]; 85.4
methoxy: COC(=O)CO; COC(=O)[CH]O + [H]; 84.8
fluoromethyl: O=C(CO)CF; O=C([CH]O)CF + [H]; 79.8

Deprotonation enthalpy:

substituent: molecule; product; deprotonation enthalpy (kcal/mol)
fluoro: CS(=O)(=O)CC(=O)CF; CS(=O)(=O)CC(=O)[CH-]F; 345.7
amino: CS(=O)(=O)CC(=O)CN; CS(=O)(=O)CC(=O)[CH-]N; 347.2
methoxycarbonyl: COC(=O)CC(=O)CS(C)(=O)=O; COC(=O)[CH-]C(=O)CS(C)(=O)=O; 329.6
nitrooxy: CS(=O)(=O)CC(=O)CO[N+](=O)[O-]; CS(=O)(=O)CC(=O)[CH-]O[N+](=O)[O-]; 333.4
2-hydroxyethyl: CS(=O)(=O)CC(=O)CCCO; CS(=O)(=O)CC(=O)[CH-]CCO; 339.3
bromo: CS(=O)(=O)CC(=O)CBr; CS(=O)(=O)CC(=O)[CH-]Br; 340.3
phenyl: CS(=O)(=O)CC(=O)Cc1ccccc1; CS(=O)(=O)CC(=O)[CH-]c1ccccc1; 336.1
mercapto: CS(=O)(=O)CC(=O)CS; CS(=O)(=O)CC(=O)[CH-]S; 339.9